## Computed proton affinities (isolated molecules, 298.15 K, ±2 kJ/mol)

### CP(C)(=O)c1ccc(C2CC2)cc1

ion formed: atom | proton affinity (kJ/mol)
CP(C)(=[OH+])c1ccc(C2CC2)cc1: O | 947

### CC(=O)CC(F)Cl

CC(=[OH+])CC(F)Cl: O | 808

### CCC1CCN(C(N)=O)C(=O)C1

CCC1CCN(C(N)=[OH+])C(=O)C1: O | 907
CCC1CCN(C(N)=O)C(=[OH+])C1: O | 907

### C=CCNS(=O)(=O)CC=C

C=CCNS(=O)(=[OH+])CC=C: O | 830